**Enthalpies of isomers (computed, isolated molecules, 298.15 K)**

C10H10ClNO2S2 (±0.03 eV):

| isomer | ΔH relative to the lowest isomer listed (eV) |
| --- | --- |
| C#CS[C@H]1[C@](O)(C#N)O[C@@]2(S)CCC[C@@]12Cl | 0.402 |
| CSc1c(C=O)c(Cl)c(S)c(C)c1/C=N\O | 0.000 |

C8H6N4OS (±0.03 eV):

| isomer | ΔH relative to the lowest isomer listed (eV) |
| --- | --- |
| C=C[C@]1(C#N)Oc2ncnnc2CS1 | 2.679 |
| O=C(Nc1csnn1)c1cccnc1 | 0.806 |
| O=C(Nc1nncs1)c1cccnc1 | 0.636 |
| O=C(Nc1cnccn1)c1nccs1 | 0.000 |

C16H13NO (±0.03 eV):

| isomer | ΔH relative to the lowest isomer listed (eV) |
| --- | --- |
| N#Cc1ccc(C2=CCC[C@H]2c2ccco2)cc1 | 0.992 |
| c1ccc(Cc2coc(-c3ccccc3)n2)cc1 | 0.000 |

C12H11NO (±0.03 eV):

| isomer | ΔH relative to the lowest isomer listed (eV) |
| --- | --- |
| N#Cc1ccc(/C=C/[C@H]2C[C@H]2O)cc1 | 1.706 |
| N#C[C@H](C=O)/C=C/Cc1ccccc1 | 1.267 |
| C/C(=C\c1ccncc1)c1ccco1 | 1.193 |
| C=C(C)c1ccc(-c2ccncc2)o1 | 0.937 |
| C=Cc1coc(Cc2ccccc2)n1 | 0.808 |
| Cc1ccc(/C=C/C(=O)CC#N)cc1 | 0.685 |
| COc1ccncc1-c1ccccc1 | 0.522 |
| NCc1cccc2ccc(C=O)cc12 | 0.000 |

C7H6F3NO2S (±0.01 eV):

| isomer | ΔH relative to the lowest isomer listed (eV) |
| --- | --- |
| O/N=C(\COC(F)(F)F)c1cccs1 | 0.078 |
| O/N=C(/COC(F)(F)F)c1cccs1 | 0.000 |

C6H8N2O4 (±0.02 eV):

| isomer | ΔH relative to the lowest isomer listed (eV) |
| --- | --- |
| NC(=O)CC(=O)/C=C/C[N+](=O)[O-] | 3.788 |
| C[C@H](CC#N)OC(=O)C[N+](=O)[O-] | 3.781 |
| COC(=O)/C=N\C(=O)CC(N)=O | 0.919 |
| COC(=O)CC(=O)/N=C/C(N)=O | 0.861 |
| CC(=O)NCC(=O)/N=C/C(=O)O | 0.678 |
| NC(=O)/C=N/C(=O)CCC(=O)O | 0.248 |
| CC(=O)N/C=N\C(=O)CC(=O)O | 0.102 |
| NC(=O)CC(=O)/C=C(\O)C(N)=O | 0.000 |

C8H8O2 (±0.02 eV):

| isomer | ΔH relative to the lowest isomer listed (eV) |
| --- | --- |
| C#CC(=O)CCC(=O)C=C | 1.139 |
| C#C[C@H]1C[C@H](C=C)C(=O)O1 | 0.733 |
| C#C[C@H]1C[C@H](C=C)OC1=O | 0.692 |
| C#C[C@H]1CC[C@@H](C=O)C1=O | 0.642 |
| O=C1C=CC=C[C@H]1[C@@H]1CO1 | 0.606 |
| O=C1CC[C@H]1c1ccco1 | 0.000 |

C10H8F3N3O (±0.03 eV):

| isomer | ΔH relative to the lowest isomer listed (eV) |
| --- | --- |
| FC(F)(F)c1oncc1CNc1ccccn1 | 3.043 |
| Nc1ccc(-c2cc(OC(F)(F)F)[nH]n2)cc1 | 1.797 |
| Nc1ccc(-c2cc(OC(F)(F)F)n[nH]2)cc1 | 1.675 |
| CC(=O)Nc1ccc2nc(C(F)(F)F)[nH]c2c1 | 0.516 |
| CC(=O)Nc1nc2ccc(C(F)(F)F)cc2[nH]1 | 0.000 |